Calculated reaction enthalpies from bond strengths (gas phase, 298.15 K, bond dissociation enthalpies in kJ/mol, ±2 kJ/mol):

CC(C)(C)CCCl + chloromethane, CCl → methane, C + CC(C)(CCl)CCCl: ΔH -19.2 kJ/mol
  broken: H-C in CC(C)(C)CCCl 426.1, C-Cl in chloromethane, CCl 349.7
  formed: H-C in methane, C 438.0, C-Cl in CC(C)(CCl)CCCl 357.0

CC(C)(C)CCN + chlorine, ClCl → CC(C)(C)Cl + NCCCl: ΔH -116.7 kJ/mol
  broken: C-C in CC(C)(C)CCN 358.2, Cl-Cl in chlorine, ClCl 242.0
  formed: C-Cl in CC(C)(C)Cl 357.3, C-Cl in NCCCl 359.6

CC(C)CCC(N)=O + hydrogen sulfide, S → methanethiol, CS + CCCCC(N)=O: ΔH 24.6 kJ/mol
  broken: C-C in CC(C)CCC(N)=O 369.9, S-H in hydrogen sulfide, S 380.5
  formed: C-S in methanethiol, CS 311.1, C-H in CCCCC(N)=O 414.7

CC(C)CCC=O + water, O → CC(C)(O)CCC=O + hydrogen, [H][H]: ΔH 57.9 kJ/mol
  broken: C-H in CC(C)CCC=O 405.5, O-H in water, O 496.4
  formed: C-O in CC(C)(O)CCC=O 408.6, H-H in hydrogen, [H][H] 435.4